## Computed conformers (isolated molecules, atoms numbered as in the SMILES, hydrogens last, ±0.004 eV)

### FC(F)[C@@H]1CSC[C@@]2(OC(F)(F)F)[C@H](CC[C@@H]2Cl)O1

| conformer | shape | energy above the lowest (eV) |
| --- | --- | --- |
| 1 | F1-C2-C4-C5 56°; C7-C8-O9-C10 52°; C8-O9-C10-F11 58° | 0.000 |
| 2 | F1-C2-C4-C5 -52°; C7-C8-O9-C10 41°; C8-O9-C10-F11 -78° | 0.046 |
| 3 | F1-C2-C4-C5 -175°; C7-C8-O9-C10 46°; C8-O9-C10-F11 -80° | 0.064 |
| 4 | F1-C2-C4-C5 -171°; C7-C8-O9-C10 -72°; C8-O9-C10-F11 41° | 0.099 |
| 5 | F1-C2-C4-C5 65°; C7-C8-O9-C10 84°; C8-O9-C10-F11 -40° | 0.124 |

### FC(F)[C@@H]1CSC[C@@]2(OC(F)(F)F)[C@H](Cl)CC[C@H]2O1

| conformer | shape | energy above the lowest (eV) |
| --- | --- | --- |
| 1 | F1-C2-C4-C5 -61°; C7-C8-O9-C10 -46°; C8-O9-C10-F11 -41° | 0.000 |
| 2 | F1-C2-C4-C5 -61°; C7-C8-O9-C10 -80°; C8-O9-C10-F11 150° | 0.047 |
| 3 | F1-C2-C4-C5 -174°; C7-C8-O9-C10 -81°; C8-O9-C10-F11 32° | 0.094 |
| 4 | F1-C2-C4-C5 58°; C7-C8-O9-C10 -45°; C8-O9-C10-F11 -53° | 0.122 |
| 5 | F1-C2-C4-C5 -61°; C7-C8-O9-C10 68°; C8-O9-C10-F11 83° | 0.123 |

### FC(F)[C@@H]1CSCC[C@@]1(F)Br

| conformer | shape | energy above the lowest (eV) |
| --- | --- | --- |
| 1 | F1-C2-C4-C5 -66°; C2 on C4 equatorial; F10 on C9 axial; Br11 on C9 equatorial | 0.000 |
| 2 | F1-C2-C4-C5 -167°; C2 on C4 axial; F10 on C9 equatorial; Br11 on C9 axial | 0.059 |
| 3 | F1-C2-C4-C5 -140°; C2 on C4 equatorial; F10 on C9 axial; Br11 on C9 equatorial | 0.069 |
| 4 | F1-C2-C4-C5 91°; C2 on C4 axial; F10 on C9 equatorial; Br11 on C9 axial | 0.149 |
| 5 | F1-C2-C4-C5 -74° | 0.188 |

### FC(F)[C@@H]1Cc2ccccc2[C@@H](Cl)C1

| conformer | shape | energy above the lowest (eV) |
| --- | --- | --- |
| 1 | F1-C2-C4-C5 61° | 0.000 |
| 2 | F1-C2-C4-C5 60° | 0.143 |
| 3 | F1-C2-C4-C5 63° | 0.145 |